## Calculated isomers (isolated molecules, 298.15 K)

### C9H16O2 (±0.9 kJ/mol)

isomer	ΔH relative to the lowest isomer listed (kJ/mol)
CC(=O)/C=C/OCC(C)(C)C	0
CC(=O)/C=C\OCC(C)(C)C	11

### C4H9O4PS (±1.9 kJ/mol)

isomer	ΔH relative to the lowest isomer listed (kJ/mol)
O=P(O)(O)OC/C=C/CS	0
CSCC(=O)CP(=O)(O)O	0
CSC/C=C\OP(=O)(O)O	10
CS(=O)(=O)C[P@H]CC(=O)O	306

### C12H15F3N2O3S2 (±1.3 kJ/mol)

isomer	ΔH relative to the lowest isomer listed (kJ/mol)
CS[C@H]1CN[C@@]2(OC(F)(F)F)OCS[C@@]12OCc1ccc[nH]1	0
CS[C@H]1CN[C@]2(OC(F)(F)F)OCS[C@]12OCc1ccc[nH]1	13
CS[C@H]1CN[C@@]2(OC(F)(F)F)OCS[C@]12OCc1ccc[nH]1	60
CS[C@H]1CN[C@]2(OC(F)(F)F)OCS[C@@]12OCc1ccc[nH]1	68

### C7H13NO3S (±0.9 kJ/mol)

isomer	ΔH relative to the lowest isomer listed (kJ/mol)
CS(=O)(=O)CC(=O)/C=C/CCN	0
CS(=O)(=O)CC(=O)/C=C\CCN	15

### C7H11BrN2O (±0.9 kJ/mol)

isomer	ΔH relative to the lowest isomer listed (kJ/mol)
C=C[C@H](Br)N/C=C\NC(C)=O	0
C=C[C@H](Br)N/C=C/NC(C)=O	13

### C13H15F2N5OS (±1.3 kJ/mol)

isomer	ΔH relative to the lowest isomer listed (kJ/mol)
C[C@H]([C@@H]1CCc2nnsc21)n1cc(NC(=O)CC(F)F)cn1	0
C[C@H]([C@H]1CCc2nnsc21)n1cc(NC(=O)CC(F)F)cn1	0

### C8H10F7NO (±1.1 kJ/mol)

isomer	ΔH relative to the lowest isomer listed (kJ/mol)
NC[C@H]1O[C@H](C(F)(F)F)[C@@H](F)C[C@@H]1C(F)(F)F	0
NC[C@H]1O[C@@H](C(F)(F)F)[C@H](F)C[C@H]1C(F)(F)F	1
NC[C@H]1O[C@@H](C(F)(F)F)[C@@H](F)C[C@H]1C(F)(F)F	8

### C7H10O3 (±0.8 kJ/mol)

isomer	ΔH relative to the lowest isomer listed (kJ/mol)
C[C@H]1C(=O)OC[C@@H]1[C@@H]1CO1	0
C[C@H]1C(=O)OC[C@@H]1[C@H]1CO1	1
C[C@H]1C(=O)OC[C@H]1[C@@H]1CO1	3
C[C@H]1C(=O)OC[C@H]1[C@H]1CO1	3